**Geometry, calculated (gas phase, Å, at the energy minimum)**

**C#CC[C@H](/C=C/[S@](C)=O)OC=C, C9H12O2S**

Rotational constants (GHz): 0.909, 0.567, 0.384

24
C#CC[C@H](/C=C/[S@](C)=O)OC=C
C 1.420 0.555 3.852
C 1.694 -0.009 2.823
C 1.999 -0.661 1.554
C 1.264 -0.007 0.382
C -0.223 -0.071 0.562
C -1.034 -0.801 -0.194
S -2.766 -0.838 0.187
C -3.302 -0.112 -1.370
O -3.008 0.175 1.240
O 1.711 -0.702 -0.772
C 1.607 -0.066 -1.968
C 1.025 1.104 -2.231
H 1.177 1.041 4.764
H 3.070 -0.610 1.355
H 1.718 -1.714 1.594
H 1.574 1.040 0.315
H -0.648 0.505 1.378
H -0.702 -1.420 -1.018
H -3.005 -0.763 -2.191
H -2.847 0.871 -1.464
H -4.385 -0.034 -1.324
H 2.083 -0.654 -2.739
H 1.058 1.469 -3.245
H 0.519 1.701 -1.489

**C#CC[C@H](/C=C/[S@@](C)=O)OC=C, C9H12O2S**

Rotational constants (GHz): 0.870, 0.558, 0.395

24
C#CC[C@H](/C=C/[S@@](C)=O)OC=C
C -1.880 -2.776 -1.988
C -1.777 -1.588 -1.816
C -1.612 -0.154 -1.600
C -0.170 0.211 -1.237
C 0.258 -0.459 0.033
C 0.544 0.187 1.158
S 1.063 -0.743 2.576
C -0.320 -0.262 3.622
O 0.883 -2.176 2.257
O -0.155 1.627 -1.149
C 1.038 2.255 -1.330
C 2.246 1.707 -1.447
H -1.982 -3.822 -2.134
H -2.267 0.185 -0.797
H -1.882 0.393 -2.503
H 0.486 -0.105 -2.054
H 0.304 -1.543 0.030
H 0.550 1.266 1.253
H -1.239 -0.598 3.148
H -0.315 0.819 3.752
H -0.178 -0.756 4.580
H 0.886 3.324 -1.373
H 3.087 2.361 -1.606
H 2.431 0.647 -1.375

**C#CC[C@H](/C=C\[S@](C)=O)OC=C, C9H12O2S**

Rotational constants (GHz): 1.187, 0.539, 0.434

24
C#CC[C@H](/C=C\[S@](C)=O)OC=C
C 4.100 0.407 -0.907
C 2.975 0.323 -1.329
C 1.607 0.226 -1.834
C 0.607 -0.305 -0.808
C 0.652 0.504 0.459
C -0.237 1.373 0.940
S -1.767 1.883 0.203
C -2.794 1.391 1.596
O -2.118 0.980 -0.920
O 1.010 -1.639 -0.509
C 0.074 -2.448 0.052
C -1.218 -2.194 0.265
H 5.095 0.474 -0.543
H 1.583 -0.436 -2.699
H 1.267 1.210 -2.161
H -0.380 -0.295 -1.259
H 1.563 0.358 1.030
H -0.029 1.919 1.854
H -3.819 1.618 1.315
H -2.666 0.324 1.766
H -2.511 1.966 2.475
H 0.522 -3.396 0.317
H -1.815 -2.975 0.708
H -1.701 -1.268 -0.010

**C#CC[C@H](/C=C\[S@@](C)=O)OC=C, C9H12O2S**

Rotational constants (GHz): 1.126, 0.542, 0.440

24
C#CC[C@H](/C=C\[S@@](C)=O)OC=C
C 0.788 -1.281 -2.914
C 0.914 -1.009 -1.746
C 1.051 -0.674 -0.331
C 0.453 0.695 0.022
C -0.928 0.869 -0.538
C -2.087 0.455 -0.025
S -2.320 -0.352 1.534
C -2.970 -1.880 0.841
O -0.998 -0.682 2.120
O 1.218 1.745 -0.566
C 2.368 2.093 0.061
C 2.882 1.605 1.191
H 0.688 -1.523 -3.942
H 0.547 -1.418 0.286
H 2.106 -0.675 -0.057
H 0.446 0.798 1.104
H -0.954 1.378 -1.494
H -3.021 0.652 -0.539
H -3.887 -1.670 0.294
H -2.215 -2.313 0.189
H -3.177 -2.537 1.682
H 2.864 2.877 -0.493
H 3.809 2.026 1.546
H 2.425 0.822 1.775